**Computed conformers of O[C@H](c1cnc2ccccc2c1)C1CCSCC1 (gas phase, atoms numbered as in the SMILES, hydrogens last, ±0.004 eV)**

| conformer | shape | energy above the lowest (eV) |
| --- | --- | --- |
| 1 | H19-O1-C2-C3 -53°; O1-C2-C3-C4 -54°; O1-C2-C13-C14 179°; C2 on C13 equatorial | 0.000 |
| 2 | H19-O1-C2-C3 -54°; O1-C2-C3-C4 135°; O1-C2-C13-C14 179°; C2 on C13 equatorial | 0.005 |
| 3 | H19-O1-C2-C3 -57°; O1-C2-C3-C4 147°; O1-C2-C13-C14 61°; C2 on C13 equatorial | 0.017 |
| 4 | H19-O1-C2-C3 178°; O1-C2-C3-C4 148°; O1-C2-C13-C14 60°; C2 on C13 equatorial | 0.061 |
| 5 | H19-O1-C2-C3 -52°; O1-C2-C3-C4 -54°; O1-C2-C13-C14 178°; C2 on C13 axial | 0.064 |